# Calculated bond dissociation enthalpies (gas phase, 298.15 K, ±0.5 kcal/mol)

## NC(=O)c1cc(C2CC2)no1

bond	radicals formed	bond dissociation enthalpy (kcal/mol)
C-H	NC(=O)c1cc([C]2CC2)no1 + [H]	102.4
C-N	[NH2] + O=[C]c1cc(C2CC2)no1	103.1
C-C	N[C]=O + [c]1cc(C2CC2)no1	107.1
C-H	NC(=O)c1cc(C2[CH]C2)no1 + [H]	109.0
N-H	[NH]C(=O)c1cc(C2CC2)no1 + [H]	115.5
C-C	NC(=O)c1c[c]no1 + [CH]1CC1	119.8
C-H	NC(=O)c1[c]c(C2CC2)no1 + [H]	122.1

## NC(=O)c1cc(C=O)no1

bond	radicals formed	bond dissociation enthalpy (kcal/mol)
C-H	NC(=O)c1cc([C]=O)no1 + [H]	93.0
C-C	NC(=O)c1c[c]no1 + [CH]=O	100.6
C-N	[NH2] + O=[C]c1cc(C=O)no1	103.2
C-C	N[C]=O + O=Cc1c[c]on1	107.1
N-H	[NH]C(=O)c1cc(C=O)no1 + [H]	115.2
C-H	NC(=O)c1[c]c(C=O)no1 + [H]	124.3

## NC(=O)c1cc(Cc2ccccc2)no1

bond	radicals formed	bond dissociation enthalpy (kcal/mol)
C-H	NC(=O)c1cc([CH]c2ccccc2)no1 + [H]	84.6
C-C	[CH2]c1cc(C(N)=O)on1 + [c]1ccccc1	94.3
C-C	NC(=O)c1c[c]no1 + [CH2]c1ccccc1	97.9
C-N	[NH2] + O=[C]c1cc(Cc2ccccc2)no1	103.0
C-C	N[C]=O + [c]1cc(Cc2ccccc2)no1	107.0
C-H	NC(=O)c1cc(Cc2c[c]ccc2)no1 + [H]	112.7
C-H	NC(=O)c1cc(Cc2[c]cccc2)no1 + [H]	112.7
C-H	NC(=O)c1cc(Cc2cc[c]cc2)no1 + [H]	113.0
N-H	[NH]C(=O)c1cc(Cc2ccccc2)no1 + [H]	115.1
C-H	NC(=O)c1[c]c(Cc2ccccc2)no1 + [H]	122.7